**Conformers of CCO[C@]12CCN[C@H]1c1[nH]c(S(C)(=O)=O)nc1NCO2 (computed, gas phase, atoms numbered as in the SMILES, hydrogens last, ±0.1 kcal/mol)**

conformer,shape,energy above the lowest (kcal/mol)
1,C1-C2-O3-C4 -179°; C2-O3-C4-C5 -64°; N10-C11-S12-C13 122°,0.00
2,C1-C2-O3-C4 -177°; C2-O3-C4-C5 -59°; N10-C11-S12-C13 120°,0.49
3,C1-C2-O3-C4 -176°; C2-O3-C4-C5 -59°; N10-C11-S12-C13 119°,0.52
4,C1-C2-O3-C4 -179°; C2-O3-C4-C5 -60°; N10-C11-S12-C13 -119°,0.81
5,C1-C2-O3-C4 178°; C2-O3-C4-C5 -61°; N10-C11-S12-C13 -121°,0.84